**Vibrations (calculated, gas phase, harmonic)**

**CO[C@@H]1C[C@H](C)[C@@](C)(NN)CN1C=O, C9H19N3O2**

Frequencies (harmonic, cm-1): 54, 69, 89, 122, 139, 174, 184, 216, 224, 227, 251, 275, 293, 328, 354, 357, 363, 382, 432, 435, 470, 523, 543, 596, 670, 724, 770, 796, 848, 859, 882, 919, 951, 970, 985, 991, 1026, 1038, 1063, 1103, 1119, 1128, 1147, 1184, 1185, 1191, 1226, 1248, 1250, 1276, 1293, 1308, 1325, 1368, 1372, 1384, 1388, 1410, 1412, 1423, 1426, 1466, 1483, 1485, 1492, 1498, 1501, 1504, 1514, 1515, 1521, 1536, 1680, 1749, 2968, 3018, 3037, 3039, 3044, 3049, 3052, 3070, 3081, 3083, 3099, 3116, 3119, 3133, 3138, 3148, 3448, 3552, 3580
Zero-point energy: 183.7 kcal/mol
Entropy at 298.15 K (vibrations below 60 cm^-1 counted as 60): 500.9 J/(mol K)
Rotational constants (GHz): 0.928, 0.626, 0.453

**CO[C@@H]1C[C@H](C)[C@](C)(NN)CN1C=O, C9H19N3O2**

Frequencies (harmonic, cm-1): 54, 66, 104, 124, 140, 162, 188, 210, 226, 233, 236, 271, 286, 315, 337, 343, 375, 381, 430, 453, 476, 480, 557, 610, 663, 735, 771, 798, 843, 864, 892, 933, 963, 977, 990, 1015, 1031, 1045, 1056, 1096, 1127, 1130, 1133, 1164, 1185, 1215, 1226, 1235, 1258, 1276, 1305, 1314, 1325, 1372, 1373, 1385, 1389, 1404, 1412, 1424, 1426, 1466, 1481, 1484, 1490, 1496, 1498, 1501, 1504, 1514, 1516, 1526, 1675, 1744, 2981, 2996, 3017, 3032, 3050, 3056, 3058, 3068, 3081, 3104, 3109, 3119, 3123, 3129, 3146, 3151, 3452, 3472, 3584
Zero-point energy: 183.6 kcal/mol
Entropy at 298.15 K (vibrations below 60 cm^-1 counted as 60): 501.5 J/(mol K)
Rotational constants (GHz): 1.000, 0.551, 0.448